**Electron affinities of radicals (computed, gas phase, 298.15 K, ±3 kJ/mol)**

radical,anion,electron affinity (kJ/mol)
[NH]c1ccc(C2=CC3CCC2C3)cc1,[NH-]c1ccc(C2=CC3CCC2C3)cc1,172
Clc1cccc2c1[N]C(c1ccccc1)=C2,Clc1cccc2cc(-c3ccccc3)[n-]c12,280
[C]#CCC=C=CCc1ccc(OC)cc1,[C-]#CCC=C=CCc1ccc(OC)cc1,313